## Conformers, computed (isolated molecules, atoms numbered as in the SMILES, hydrogens last, ±0.1 kcal/mol)

### CS(=O)(=O)[C@@H]1CCCO[C@H](/C=N/c2cc(NN)ccn2)C1

{"conformer": "1", "shape": "C1-S2-C5-C6 -169°; O9-C10-C11-N12 -138°; C11-N12-C13-C14 155°; C14-C15-N16-N17 19°; C15-N16-N17-H36 -80°", "delta_e_kcal_per_mol": 0.00}
{"conformer": "2", "shape": "C1-S2-C5-C6 -66°; O9-C10-C11-N12 -132°; C11-N12-C13-C14 -166°; C14-C15-N16-N17 -161°; C15-N16-N17-H36 37°", "delta_e_kcal_per_mol": 0.12}
{"conformer": "3", "shape": "C1-S2-C5-C6 -171°; O9-C10-C11-N12 -138°; C11-N12-C13-C14 161°; C14-C15-N16-N17 163°; C15-N16-N17-H36 143°", "delta_e_kcal_per_mol": 0.75}
{"conformer": "4", "shape": "C1-S2-C5-C6 -176°; O9-C10-C11-N12 167°; C11-N12-C13-C14 -166°; C14-C15-N16-N17 19°; C15-N16-N17-H36 38°", "delta_e_kcal_per_mol": 1.49}
{"conformer": "5", "shape": "C1-S2-C5-C6 -177°; O9-C10-C11-N12 -144°; C11-N12-C13-C14 -154°; C14-C15-N16-N17 164°; C15-N16-N17-H36 144°", "delta_e_kcal_per_mol": 1.78}

### CS(=O)(=O)[C@@H]1CCCO[C@H](/C=N\c2cc(NN)ccn2)C1

{"conformer": "1", "shape": "C1-S2-C5-C6 -172°; O9-C10-C11-N12 -178°; C11-N12-C13-C14 130°; C14-C15-N16-N17 19°; C15-N16-N17-H36 38°", "delta_e_kcal_per_mol": 0.00}
{"conformer": "2", "shape": "C1-S2-C5-C6 63°; O9-C10-C11-N12 141°; C11-N12-C13-C14 -138°; C14-C15-N16-N17 19°; C15-N16-N17-H36 37°", "delta_e_kcal_per_mol": 0.43}
{"conformer": "3", "shape": "C1-S2-C5-C6 62°; O9-C10-C11-N12 142°; C11-N12-C13-C14 -141°; C14-C15-N16-N17 162°; C15-N16-N17-H36 81°", "delta_e_kcal_per_mol": 0.78}
{"conformer": "4", "shape": "C1-S2-C5-C6 -65°; O9-C10-C11-N12 179°; C11-N12-C13-C14 134°; C14-C15-N16-N17 163°; C15-N16-N17-H36 79°", "delta_e_kcal_per_mol": 1.67}
{"conformer": "5", "shape": "C1-S2-C5-C6 61°; O9-C10-C11-N12 128°; C11-N12-C13-C14 125°; C14-C15-N16-N17 -19°; C15-N16-N17-H36 80°", "delta_e_kcal_per_mol": 1.99}

### CS(=O)(=O)[C@@H]1CCCO[C@@H](CNc2ccccc2)N1

{"conformer": "1", "shape": "C1-S2-C5-C6 64°; O9-C10-C11-N12 -55°; C10-C11-N12-C13 179°; C11-N12-C13-C14 -162°", "delta_e_kcal_per_mol": 0.00}
{"conformer": "2", "shape": "C1-S2-C5-C6 64°; O9-C10-C11-N12 81°; C10-C11-N12-C13 -104°; C11-N12-C13-C14 -151°", "delta_e_kcal_per_mol": 1.05}
{"conformer": "3", "shape": "C1-S2-C5-C6 -175°; O9-C10-C11-N12 -64°; C10-C11-N12-C13 107°; C11-N12-C13-C14 153°", "delta_e_kcal_per_mol": 1.07}
{"conformer": "4", "shape": "C1-S2-C5-C6 53°; O9-C10-C11-N12 -57°; C10-C11-N12-C13 177°; C11-N12-C13-C14 -164°; hydrogen bond N19-H···O3 2.26 Å", "delta_e_kcal_per_mol": 3.02}
{"conformer": "5", "shape": "C1-S2-C5-C6 178°; O9-C10-C11-N12 164°; C10-C11-N12-C13 80°; C11-N12-C13-C14 -17°", "delta_e_kcal_per_mol": 3.34}

### CS(=O)(=O)[C@@H]1CCCS[C@@H]2NCCC[C@H]2C1

{"conformer": "1", "shape": "C1-S2-C5-C6 -176°; S9 on C10 equatorial; C16 on C15 equatorial", "delta_e_kcal_per_mol": 0.00}
{"conformer": "2", "shape": "C1-S2-C5-C6 61°; S9 on C10 equatorial; C16 on C15 equatorial", "delta_e_kcal_per_mol": 0.88}
{"conformer": "3", "shape": "C1-S2-C5-C6 -64°; S9 on C10 equatorial; C16 on C15 equatorial", "delta_e_kcal_per_mol": 1.65}
{"conformer": "4", "shape": "C1-S2-C5-C6 -176°; S9 on C10 equatorial; C16 on C15 equatorial", "delta_e_kcal_per_mol": 2.02}
{"conformer": "5", "shape": "C1-S2-C5-C6 -57°; S9 on C10 equatorial; C16 on C15 equatorial", "delta_e_kcal_per_mol": 2.74}

### CS(=O)(=O)[C@@H]1CCCS[C@H]2NCCC[C@@H]2C1

{"conformer": "1", "shape": "C1-S2-C5-C6 -69°; S9 on C10 equatorial; C16 on C15 equatorial", "delta_e_kcal_per_mol": 0.00}
{"conformer": "2", "shape": "C1-S2-C5-C6 58°; S9 on C10 equatorial; C16 on C15 equatorial", "delta_e_kcal_per_mol": 0.35}
{"conformer": "3", "shape": "C1-S2-C5-C6 -167°; S9 on C10 equatorial; C16 on C15 equatorial", "delta_e_kcal_per_mol": 1.16}
{"conformer": "4", "shape": "C1-S2-C5-C6 -62°; S9 on C10 equatorial; C16 on C15 equatorial", "delta_e_kcal_per_mol": 1.29}
{"conformer": "5", "shape": "C1-S2-C5-C6 -69°; S9 on C10 equatorial; C16 on C15 equatorial", "delta_e_kcal_per_mol": 2.63}

### CS(=O)(=O)[C@@H]1CCCS[C@H]2NCCC[C@H]2C1

{"conformer": "1", "shape": "C1-S2-C5-C6 -67°; S9 on C10 axial; C16 on C15 equatorial", "delta_e_kcal_per_mol": 0.00}
{"conformer": "2", "shape": "C1-S2-C5-C6 179°; S9 on C10 axial; C16 on C15 equatorial", "delta_e_kcal_per_mol": 0.10}
{"conformer": "3", "shape": "C1-S2-C5-C6 67°; S9 on C10 axial; C16 on C15 equatorial", "delta_e_kcal_per_mol": 0.96}
{"conformer": "4", "shape": "C1-S2-C5-C6 -161°; S9 on C10 axial; C16 on C15 equatorial", "delta_e_kcal_per_mol": 2.71}
{"conformer": "5", "shape": "C1-S2-C5-C6 62°; S9 on C10 equatorial; C16 on C15 axial", "delta_e_kcal_per_mol": 3.38}